# Reaction enthalpies from bond strengths, calculated (isolated molecules, 298.15 K, bond dissociation enthalpies in kJ/mol, ±2 kJ/mol)

CS(=O)(=O)N1CC(C(N)=O)CC1=O + S (hydrogen sulfide) → NS + CS(=O)(=O)N1CC(C=O)CC1=O
Broken: N-C in CS(=O)(=O)N1CC(C(N)=O)CC1=O 419, S-H in S (hydrogen sulfide) 380
Formed: N-S in NS 279, C-H in CS(=O)(=O)N1CC(C=O)CC1=O 378
ΔH = 799 - 657 = 142 kJ/mol